## Conformers of O=S(=O)(c1ccnnc1)c1conn1 (computed, gas phase, atoms numbered as in the SMILES, hydrogens last, ±0.1 kcal/mol)

| conformer | shape | relative energy (kcal/mol) |
| --- | --- | --- |
| 1 | O1-S2-C4-C5 -22°; O1-S2-C10-C11 -131° | 0.00 |
| 2 | O1-S2-C4-C5 -147°; O1-S2-C10-C11 131° | 0.35 |